Computed isomers (isolated molecules, 298.15 K):

C12H23NO4 (±0.7 kcal/mol)

isomer	relative enthalpy (kcal/mol)
CCOC[C@H]1CN(CC)C[C@]1(C(C)=O)C(O)O	0.0
CO[C@H]1[C@H](CO)C[C@@H]2CCO[C@H](C)[C@H]2[C@@H]1NO	35.9

C11H8F3NO3 (±0.3 kcal/mol)

isomer	relative enthalpy (kcal/mol)
O=C[C@H](/C=C/c1ccc(C(F)(F)F)cc1)[N+](=O)[O-]	0.0
O=C[C@H](/C=C\c1ccc(C(F)(F)F)cc1)[N+](=O)[O-]	0.8

C11H15N3O2 (±0.7 kcal/mol)

isomer	relative enthalpy (kcal/mol)
CN(C)CNC(=O)c1cccc(C(N)=O)c1	0.0
O=C(N[C@H]1CCCCOC1)c1cccnn1	37.6
C/N=C(\CN(C)C)c1ccc([N+](=O)[O-])cc1	100.7

C7H7Cl (±0.4 kcal/mol)

isomer	relative enthalpy (kcal/mol)
C#CC1=CCC[C@H]1Cl	0.0
C=C(Cl)/C=C/C#CC	10.2
C#C/C(=C/Cl)C1CC1	24.1
C#CCC1=C[C@H]1CCl	50.0

C8H8N2 (±0.2 kcal/mol)

isomer	relative enthalpy (kcal/mol)
N=C/C=C/c1ccncc1	0.0
N=C/C=C\c1ccncc1	4.0

C7H12O4S (±0.2 kcal/mol)

isomer	relative enthalpy (kcal/mol)
CS(=O)(=O)[C@H]1CCC[C@@H]1C(=O)O	0.0
CS(=O)(=O)[C@H]1CCC[C@H]1C(=O)O	2.9

C13H13NO2 (±0.3 kcal/mol)

isomer	relative enthalpy (kcal/mol)
C=C[C@H](CC#N)O/C=C\Oc1ccccc1	0.0
C=C[C@H](CC#N)O/C=C/Oc1ccccc1	0.9

C15H22N4O (±0.3 kcal/mol)

isomer	relative enthalpy (kcal/mol)
CCN1CCC[C@]2(O[C@H]3CCc4nncnc4C3)C[C@H]12	0.0
CCN1CCC[C@]2(O[C@@H]3CCc4nncnc4C3)C[C@H]12	0.0
CCN1CCC[C@]2(O[C@H]3CCc4nncnc4C3)C[C@@H]12	33.1